**Proton affinities, computed (isolated molecules, 298.15 K, ±0.6 kcal/mol)**

ON=CC1CCOCC1:

ion formed: atom; proton affinity (kcal/mol)
[OH2+]N=CC1CCOCC1: O; 182.1

C=CC(OCC=CSC)c1ccc(C#N)cc1:

C=CC([OH+]CC=CSC)c1ccc(C#N)cc1: O; 205.3
C=CC(OCC=C[SH+]C)c1ccc(C#N)cc1: S; 200.5
C=CC(OCC=CSC)c1ccc(C#[NH+])cc1: N; 199.7

Cc1ccc(C2C=CCCC2S(C)(=O)=O)cc1:

Cc1ccc(C2C=CCCC2S(C)(=O)=[OH+])cc1: O; 206.9

CC1CCC(F)CN1:

CC1CCC(F)C[NH2+]1: N; 226.6